Effects of one substituent, computed (isolated molecules, 298.15 K, machine-learned potential, ±0.6 kcal/mol)

**Bond dissociation enthalpy**

substituent: molecule | product | bond dissociation enthalpy (kcal/mol)
- 4-chlorophenyl: C#CCC(=O)CC(=O)c1ccc(Cl)cc1 | C#CCC([CH2])=O + O=[C]c1ccc(Cl)cc1 | 77.8
- 2-hydroxyethyl: C#CCC(=O)CC(=O)CCO | C#CCC([CH2])=O + O=[C]CCO | 78.5
- hydroxy: C#CCC(=O)CC(=O)O | C#CCC([CH2])=O + O=[C]O | 85.3
- H: C#CCC(=O)CC=O | C#CCC([CH2])=O + [CH]=O | 76.2
- fluoromethyl: C#CCC(=O)CC(=O)CF | C#CCC([CH2])=O + O=[C]CF | 78.5
- methoxy: C#CCC(=O)CC(=O)OC | C#CCC([CH2])=O + CO[C]=O | 86.6
- acetyl: C#CCC(=O)CC(=O)C(C)=O | C#CCC([CH2])=O + CC(=O)[C]=O | 77.6

**Deprotonation enthalpy**

substituent: molecule | product | deprotonation enthalpy (kcal/mol)
- fluoro: CCc1cccc(NC(=O)CF)c1 | CCc1cccc(NC(=O)[CH-]F)c1 | 367.5
- ethyl: CCCC(=O)Nc1cccc(CC)c1 | CC[CH-]C(=O)Nc1cccc(CC)c1 | 366.6
- mercapto: CCc1cccc(NC(=O)CS)c1 | CCc1cccc(NC(=O)[CH-]S)c1 | 354.4
- formyl: CCc1cccc(NC(=O)CC=O)c1 | CCc1cccc(NC(=O)[CH-]C=O)c1 | 329.8
- trifluoromethyl: CCc1cccc(NC(=O)CC(F)(F)F)c1 | CCc1cccc(NC(=O)[CH-]C(F)(F)F)c1 | 349.9
- hydroxy: CCc1cccc(NC(=O)CO)c1 | CCc1cccc(NC(=O)[CH-]O)c1 | 365.7
- cyclopropyl: CCc1cccc(NC(=O)CC2CC2)c1 | CCc1cccc(NC(=O)[CH-]C2CC2)c1 | 365.7
- dimethylamino: CCc1cccc(NC(=O)CN(C)C)c1 | CCc1cccc(NC(=O)[CH-]N(C)C)c1 | 366.9
- tert-butyl: CCc1cccc(NC(=O)CC(C)(C)C)c1 | CCc1cccc(NC(=O)[CH-]C(C)(C)C)c1 | 364.7
- bromo: CCc1cccc(NC(=O)CBr)c1 | CCc1cccc(NC(=O)[CH-]Br)c1 | 358.0
- chloro: CCc1cccc(NC(=O)CCl)c1 | CCc1cccc(NC(=O)[CH-]Cl)c1 | 359.1
- H: CCc1cccc(NC(C)=O)c1 | [CH2-]C(=O)Nc1cccc(CC)c1 | 367.5